**Calculated conformers of CS[C@@]1(OC[C@@]23CCC[C@H]2CNCN3)CCC[C@H](C)C1 (isolated molecules, atoms numbered as in the SMILES, hydrogens last, machine-learned potential, ±0.4 kJ/mol)**

| conformer | shape | ΔE (kJ/mol) |
| --- | --- | --- |
| 1 | C1-S2-C3-O4 65°; S2-C3-O4-C5 66°; C3-O4-C5-C6 -174°; O4-C5-C6-C7 -53°; S2 on C3 axial; O4 on C3 equatorial; C19 on C18 equatorial; C5 on C6 axial; C7 on C6 equatorial; C9 on C10 equatorial | 0.00 |
| 2 | C1-S2-C3-O4 95°; S2-C3-O4-C5 -60°; C3-O4-C5-C6 -178°; O4-C5-C6-C7 -165°; S2 on C3 axial; O4 on C3 equatorial; C19 on C18 equatorial; C5 on C6 axial; C7 on C6 equatorial; C9 on C10 equatorial | 7.45 |
| 3 | C1-S2-C3-O4 -98°; S2-C3-O4-C5 64°; C3-O4-C5-C6 -168°; O4-C5-C6-C7 -41°; S2 on C3 axial; O4 on C3 equatorial; C19 on C18 equatorial; C5 on C6 axial; C7 on C6 equatorial; C9 on C10 equatorial | 9.25 |
| 4 | C1-S2-C3-O4 -64°; S2-C3-O4-C5 -69°; C3-O4-C5-C6 164°; O4-C5-C6-C7 -49°; S2 on C3 axial; O4 on C3 equatorial; C19 on C18 equatorial; C5 on C6 axial; C7 on C6 equatorial; C9 on C10 equatorial | 13.94 |
| 5 | C1-S2-C3-O4 -66°; S2-C3-O4-C5 -67°; C3-O4-C5-C6 172°; O4-C5-C6-C7 -164° | 21.28 |